Conformers (computed, gas phase, atoms numbered as in the SMILES, hydrogens last, from a machine-learned potential, ±0.1 kcal/mol):

C[C@@H](CN)CCCO

conformer  shape                                                                                                                        relative energy (kcal/mol)
1          C1-C2-C3-N4 174°; C2-C3-N4-H15 58°; C1-C2-C5-C6 -58°; C2-C5-C6-C7 -70°; C5-C6-C7-O8 -49°; hydrogen bond O8-H···N4 1.96 Å     0.00
2          C1-C2-C3-N4 74°; C2-C3-N4-H15 -60°; C1-C2-C5-C6 173°; C2-C5-C6-C7 75°; C5-C6-C7-O8 46°; hydrogen bond O8-H···N4 1.99 Å       0.21
3          C1-C2-C3-N4 -148°; C2-C3-N4-H15 -168°; C1-C2-C5-C6 -175°; C2-C5-C6-C7 -71°; C5-C6-C7-O8 65°; hydrogen bond O8-H···N4 1.93 Å  0.81
4          C1-C2-C3-N4 -64°; C2-C3-N4-H15 -70°; C1-C2-C5-C6 60°; C2-C5-C6-C7 174°; C5-C6-C7-O8 -62°                                     2.61
5          C1-C2-C3-N4 -61°; C2-C3-N4-H15 74°; C1-C2-C5-C6 65°; C2-C5-C6-C7 176°; C5-C6-C7-O8 -63°                                      2.65

C[C@@H](CN)CCN

conformer  shape                                                                                       relative energy (kcal/mol)
1          C1-C2-C3-N4 -171°; C2-C3-N4-H14 67°; C1-C2-C5-C6 75°; C2-C5-C6-N7 64°; C5-C6-N7-H20 179°    0.00
2          C1-C2-C3-N4 -63°; C2-C3-N4-H14 173°; C1-C2-C5-C6 63°; C2-C5-C6-N7 177°; C5-C6-N7-H20 178°   0.40
3          C1-C2-C3-N4 -62°; C2-C3-N4-H14 75°; C1-C2-C5-C6 59°; C2-C5-C6-N7 60°; C5-C6-N7-H20 175°     0.42
4          C1-C2-C3-N4 -61°; C2-C3-N4-H14 -169°; C1-C2-C5-C6 63°; C2-C5-C6-N7 176°; C5-C6-N7-H20 -65°  0.48
5          C1-C2-C3-N4 -175°; C2-C3-N4-H14 167°; C1-C2-C5-C6 60°; C2-C5-C6-N7 175°; C5-C6-N7-H20 -57°  0.54

C[C@@H](CN)CF

conformer  shape                                                   relative energy (kcal/mol)
1          C1-C2-C3-N4 179°; C2-C3-N4-H13 -82°; C1-C2-C5-F6 -66°   0.00
2          C1-C2-C3-N4 67°; C2-C3-N4-H13 83°; C1-C2-C5-F6 -177°    0.05
3          C1-C2-C3-N4 -176°; C2-C3-N4-H13 -66°; C1-C2-C5-F6 -63°  0.53
4          C1-C2-C3-N4 63°; C2-C3-N4-H13 -55°; C1-C2-C5-F6 -180°   0.69
5          C1-C2-C3-N4 -175°; C2-C3-N4-H13 -79°; C1-C2-C5-F6 59°   0.98

C[C@@H](CN)CP(C)C

conformer  shape                                                                      relative energy (kcal/mol)
1          C1-C2-C3-N4 70°; C2-C3-N4-H15 -162°; C1-C2-C5-P6 -174°; C2-C5-P6-C7 -170°  0.00
2          C1-C2-C3-N4 -172°; C2-C3-N4-H15 -172°; C1-C2-C5-P6 71°; C2-C5-P6-C7 76°    0.24
3          C1-C2-C3-N4 -67°; C2-C3-N4-H15 172°; C1-C2-C5-P6 165°; C2-C5-P6-C7 -77°    0.63
4          C1-C2-C3-N4 -61°; C2-C3-N4-H15 -69°; C1-C2-C5-P6 70°; C2-C5-P6-C7 78°      0.77
5          C1-C2-C3-N4 65°; C2-C3-N4-H15 -170°; C1-C2-C5-P6 70°; C2-C5-P6-C7 77°      0.92

C[C@@H](CN)Cc1ccc(F)cc1

conformer  shape                                                                    relative energy (kcal/mol)
1          C1-C2-C3-N4 -178°; C2-C3-N4-H19 64°; C1-C2-C5-C6 -64°; C2-C5-C6-C7 90°   0.00
2          C1-C2-C3-N4 63°; C2-C3-N4-H19 170°; C1-C2-C5-C6 175°; C2-C5-C6-C7 98°    0.00
3          C1-C2-C3-N4 -171°; C2-C3-N4-H19 71°; C1-C2-C5-C6 67°; C2-C5-C6-C7 75°    0.32
4          C1-C2-C3-N4 66°; C2-C3-N4-H19 -160°; C1-C2-C5-C6 179°; C2-C5-C6-C7 112°  0.80
5          C1-C2-C3-N4 -62°; C2-C3-N4-H19 -170°; C1-C2-C5-C6 63°; C2-C5-C6-C7 70°   0.80

C[C@@H](CN)[S@@](C)=O

conformer  shape                                                                                  relative energy (kcal/mol)
1          C1-C2-C3-N4 -159°; C2-C3-N4-H14 178°; C1-C2-S5-C6 81°; hydrogen bond N4-H···O7 2.14 Å  0.00
2          C1-C2-C3-N4 180°; C2-C3-N4-H14 161°; C1-C2-S5-C6 144°; hydrogen bond N4-H···O7 2.30 Å  0.15
3          C1-C2-C3-N4 -68°; C2-C3-N4-H14 168°; C1-C2-S5-C6 65°                                   1.17
4          C1-C2-C3-N4 61°; C2-C3-N4-H14 -52°; C1-C2-S5-C6 74°                                    1.24
5          C1-C2-C3-N4 54°; C2-C3-N4-H14 -68°; C1-C2-S5-C6 172°; hydrogen bond N4-H···O7 2.19 Å   1.25